Calculated conformers (gas phase, atoms numbered as in the SMILES, hydrogens last, machine-learned potential, ±0.1 kcal/mol):

F[C@@H]1CC[C@@H](C2CC2)C1:

conformer	shape	energy above the lowest (kcal/mol)
1	C4-C5-C6-C7 -158°	0.00
2	C4-C5-C6-C7 76°	0.86
3	C4-C5-C6-C7 84°	1.91
4	C4-C5-C6-C7 -27°	2.10

F[C@@H]1CC[C@@H]([C@H]2CO2)C1:

conformer	shape	energy above the lowest (kcal/mol)
1	C4-C5-C6-C7 -23°	0.00
2	C4-C5-C6-C7 -146°	0.43
3	C4-C5-C6-C7 -147°	0.59
4	C4-C5-C6-C7 83°	1.63
5	C4-C5-C6-C7 90°	2.29